Calculated geometry (isolated molecules, Å, at the energy minimum)

CC(C)(C)c1cccc(/C=C\CS)c1, C13H18S:

Rotational constants (GHz): 0.774, 0.452, 0.313

32
CC(C)(C)c1cccc(/C=C\CS)c1 C13H18S
C 1.177 2.386 -0.360
C 1.558 1.096 0.376
C 2.555 1.441 1.479
C 2.241 0.139 -0.608
C 0.293 0.448 0.928
C 0.043 0.310 2.292
C -1.146 -0.258 2.745
C -2.096 -0.711 1.845
C -1.860 -0.612 0.469
C -2.872 -1.120 -0.471
C -2.656 -1.762 -1.627
C -1.326 -2.140 -2.192
S -0.903 -0.972 -3.535
C -0.678 -0.015 0.034
H 0.696 3.089 0.321
H 2.069 2.862 -0.771
H 0.491 2.185 -1.181
H 2.861 0.553 2.033
H 3.447 1.884 1.035
H 2.142 2.163 2.185
H 2.515 -0.793 -0.111
H 1.594 -0.099 -1.452
H 3.150 0.597 -1.001
H 0.765 0.653 3.018
H -1.326 -0.347 3.808
H -3.018 -1.154 2.199
H -3.903 -0.984 -0.163
H -3.518 -2.064 -2.210
H -1.378 -3.138 -2.621
H -0.551 -2.111 -1.430
H 0.155 -1.644 -4.005
H -0.524 0.116 -1.029

CC(C)C/C=C\c1cccc(-c2ccccc2)c1, C18H20:

Rotational constants (GHz): 0.579, 0.241, 0.184

38
CC(C)C/C=C\c1cccc(-c2ccccc2)c1 C18H20
C 3.879 1.207 -0.643
C 3.079 1.938 0.427
C 3.433 1.417 1.813
C 1.575 1.800 0.178
C 1.152 2.404 -1.125
C 0.334 1.879 -2.048
C -0.387 0.599 -1.963
C -0.504 -0.200 -3.105
C -1.169 -1.417 -3.048
C -1.740 -1.850 -1.857
C -1.664 -1.057 -0.710
C -2.289 -1.493 0.558
C -1.674 -1.230 1.785
C -2.264 -1.635 2.977
C -3.478 -2.313 2.962
C -4.098 -2.582 1.747
C -3.508 -2.175 0.556
C -0.990 0.164 -0.782
H 3.641 0.141 -0.628
H 4.950 1.314 -0.472
H 3.653 1.583 -1.640
H 3.331 3.003 0.382
H 3.199 0.353 1.888
H 2.873 1.940 2.589
H 4.496 1.540 2.020
H 1.308 0.741 0.212
H 1.040 2.287 1.001
H 1.602 3.365 -1.357
H 0.202 2.428 -2.974
H -0.059 0.133 -4.034
H -1.236 -2.036 -3.932
H -2.236 -2.810 -1.813
H -0.719 -0.722 1.805
H -1.770 -1.429 3.916
H -3.937 -2.627 3.888
H -5.045 -3.102 1.725
H -4.008 -2.368 -0.384
H -0.972 0.808 0.087

CC(C)C/C=C/c1cccc(C#N)c1, C13H15N:

Rotational constants (GHz): 1.349, 0.272, 0.240

29
CC(C)C/C=C/c1cccc(C#N)c1 C13H15N
C 2.808 -1.231 -0.075
C 2.378 -1.181 1.385
C 3.592 -1.180 2.305
C 1.504 0.047 1.665
C 0.214 0.035 0.912
C -0.154 0.971 0.030
C -1.404 1.003 -0.738
C -1.710 2.141 -1.490
C -2.886 2.230 -2.227
C -3.785 1.175 -2.235
C -3.486 0.028 -1.495
C -4.401 -1.079 -1.495
N -5.138 -1.972 -1.492
C -2.309 -0.061 -0.757
H 1.951 -1.246 -0.747
H 3.412 -2.116 -0.272
H 3.410 -0.353 -0.321
H 1.781 -2.073 1.602
H 4.203 -0.293 2.124
H 3.296 -1.175 3.354
H 4.216 -2.056 2.131
H 1.290 0.081 2.738
H 2.066 0.952 1.420
H -0.444 -0.806 1.112
H 0.516 1.808 -0.142
H -1.015 2.971 -1.490
H -3.099 3.123 -2.796
H -4.703 1.226 -2.801
H -2.106 -0.968 -0.206

CC(C)C/C=C\c1cccc(C2CC2)c1, C15H20:

Rotational constants (GHz): 1.307, 0.239, 0.235

35
CC(C)C/C=C\c1cccc(C2CC2)c1 C15H20
C -1.820 -3.080 -0.835
C -2.670 -2.693 0.369
C -2.531 -3.724 1.480
C -2.289 -1.301 0.882
C -2.583 -0.230 -0.122
C -1.793 0.783 -0.506
C -0.456 1.119 0.009
C -0.126 1.039 1.364
C 1.154 1.375 1.791
C 2.115 1.797 0.883
C 1.805 1.904 -0.476
C 2.799 2.359 -1.478
C 3.836 3.393 -1.118
C 4.252 1.973 -1.347
C 0.518 1.569 -0.888
H -0.768 -3.140 -0.547
H -1.904 -2.346 -1.636
H -2.117 -4.052 -1.228
H -3.719 -2.659 0.057
H -2.820 -4.717 1.135
H -1.495 -3.778 1.821
H -3.153 -3.468 2.338
H -2.849 -1.104 1.802
H -1.230 -1.297 1.149
H -3.542 -0.319 -0.623
H -2.151 1.420 -1.308
H -0.875 0.742 2.084
H 1.400 1.317 2.842
H 3.104 2.054 1.239
H 2.417 2.410 -2.488
H 3.825 3.761 -0.102
H 4.093 4.126 -1.866
H 4.519 1.377 -0.486
H 4.791 1.739 -2.252
H 0.263 1.651 -1.938

CC(C)C/C=C/c1cccc(C=O)c1, C13H16O:

Rotational constants (GHz): 1.291, 0.277, 0.243

30
CC(C)C/C=C/c1cccc(C=O)c1 C13H16O
C 2.940 0.246 3.489
C 2.125 0.526 2.234
C 3.021 0.548 1.003
C 1.005 -0.510 2.087
C 0.052 -0.192 0.981
C -0.161 -0.973 -0.084
C -1.079 -0.686 -1.194
C -0.989 -1.449 -2.366
C -1.823 -1.213 -3.452
C -2.773 -0.202 -3.384
C -2.881 0.559 -2.221
C -3.901 1.627 -2.152
O -4.082 2.342 -1.192
C -2.045 0.318 -1.135
H 3.732 0.984 3.616
H 2.314 0.262 4.381
H 3.409 -0.738 3.425
H 1.656 1.510 2.339
H 2.455 0.757 0.096
H 3.800 1.304 1.102
H 3.510 -0.421 0.876
H 1.447 -1.498 1.924
H 0.452 -0.558 3.030
H -0.474 0.754 1.063
H 0.397 -1.901 -0.165
H -0.249 -2.237 -2.422
H -1.731 -1.815 -4.344
H -3.434 -0.006 -4.219
H -4.515 1.743 -3.063
H -2.179 0.920 -0.248

CC(C)C/C=C\c1cccc(CN)c1, C13H19N:

Rotational constants (GHz): 0.930, 0.377, 0.315

33
CC(C)C/C=C\c1cccc(CN)c1 C13H19N
C -1.281 2.110 -2.295
C -0.863 0.772 -2.893
C 0.383 0.935 -3.753
C -0.617 -0.263 -1.792
C -1.863 -0.582 -1.026
C -2.037 -0.589 0.302
C -1.022 -0.331 1.337
C -1.375 0.429 2.458
C -0.446 0.694 3.453
C 0.848 0.191 3.351
C 1.217 -0.582 2.254
C 2.622 -1.114 2.133
N 2.628 -2.488 1.634
C 0.275 -0.843 1.258
H -2.181 2.013 -1.689
H -1.470 2.847 -3.075
H -0.487 2.496 -1.652
H -1.677 0.405 -3.527
H 1.218 1.292 -3.146
H 0.218 1.659 -4.551
H 0.679 -0.011 -4.207
H 0.161 0.111 -1.124
H -0.228 -1.178 -2.251
H -2.737 -0.789 -1.637
H -3.040 -0.770 0.675
H -2.383 0.814 2.542
H -0.730 1.283 4.314
H 1.569 0.386 4.135
H 3.173 -0.506 1.412
H 3.123 -0.991 3.099
H 2.186 -3.101 2.307
H 3.578 -2.813 1.518
H 0.557 -1.482 0.434